Relaxed molecules: calculated positions (Å); atoms in the order of the SMILES, hydrogens last

N#CCC[C@@](O)(S)C#N:

Triple bonds: N1#C2, C8#N9

Angles: N1–C2–C3 178°, C2–C3–C4 111°, C3–C4–C5 112°, C4–C5–O6 107°, C4–C5–S7 112°, C4–C5–C8 110°, O6–C5–S7 112°, O6–C5–C8 110°, S7–C5–C8 105°, C5–C8–N9 179°

| atom | x (Å) | y (Å) | z (Å) |
| --- | --- | --- | --- |
| N1 | 3.71 | -0.34 | -0.74 |
| C2 | 2.68 | 0.08 | -0.46 |
| C3 | 1.34 | 0.57 | -0.11 |
| C4 | 0.32 | -0.56 | -0.16 |
| C5 | -1.08 | -0.07 | 0.17 |
| O6 | -1.39 | 0.95 | -0.74 |
| S7 | -2.31 | -1.42 | 0.14 |
| C8 | -1.12 | 0.45 | 1.56 |
| N9 | -1.14 | 0.87 | 2.64 |
| H10 | 1.07 | 1.36 | -0.81 |
| H11 | 1.39 | 1.01 | 0.89 |
| H12 | 0.59 | -1.35 | 0.53 |
| H13 | 0.28 | -0.99 | -1.16 |
| H14 | -2.31 | 1.20 | -0.63 |
| H15 | -2.03 | -1.76 | -1.12 |

C=C(/C=C/C#N)C(C)(C)C:

Double bonds: C1=C2, C3=C4
Triple bond: C5#N6

Angles: C1–C2–C3 120°, C1–C2–C7 124°, C3–C2–C7 116°, C2–C3–C4 124°, C3–C4–C5 121°, C4–C5–N6 178°, C2–C7–C8 109°, C2–C7–C9 109°, C2–C7–C10 112°, C8–C7–C9 109°, C8–C7–C10 109°, C9–C7–C10 108°

| atom | x (Å) | y (Å) | z (Å) |
| --- | --- | --- | --- |
| C1 | -0.79 | -1.58 | 0.99 |
| C2 | -0.14 | -0.68 | 0.24 |
| C3 | 0.62 | -1.12 | -0.94 |
| C4 | 0.21 | -2.10 | -1.77 |
| C5 | 1.00 | -2.51 | -2.88 |
| N6 | 1.62 | -2.86 | -3.80 |
| C7 | -0.12 | 0.81 | 0.54 |
| C8 | -0.55 | 1.58 | -0.71 |
| C9 | 1.31 | 1.23 | 0.92 |
| C10 | -1.05 | 1.18 | 1.69 |
| H11 | -0.72 | -2.64 | 0.76 |
| H12 | -1.38 | -1.30 | 1.85 |
| H13 | 1.55 | -0.62 | -1.16 |
| H14 | -0.74 | -2.60 | -1.63 |
| H15 | 0.11 | 1.38 | -1.56 |
| H16 | -0.52 | 2.66 | -0.52 |
| H17 | -1.56 | 1.31 | -1.00 |
| H18 | 2.02 | 1.05 | 0.12 |
| H19 | 1.65 | 0.68 | 1.80 |
| H20 | 1.33 | 2.29 | 1.15 |
| H21 | -2.08 | 0.89 | 1.47 |
| H22 | -1.02 | 2.25 | 1.84 |
| H23 | -0.75 | 0.70 | 2.62 |

CC[C@@H]1C[C@@H]1/C=C/c1ccncc1:

Double bond: C6=C7
Aromatic bonds: C8:C9, C8:C13, C9:C10, C10:N11, N11:C12, C12:C13

Angles: C1–C2–C3 112°, C2–C3–C4 121°, C2–C3–C5 121°, C4–C3–C5 61°, C3–C4–C5 61°, C3–C5–C4 59°, C3–C5–C6 121°, C4–C5–C6 119°, C5–C6–C7 123°, C6–C7–C8 126°, C7–C8–C9 120°, C7–C8–C13 124°, C9–C8–C13 116°, C8–C9–C10 120°, C9–C10–N11 124°, C10–N11–C12 116°, N11–C12–C13 124°, C8–C13–C12 119°

| atom | x (Å) | y (Å) | z (Å) |
| --- | --- | --- | --- |
| C1 | -0.41 | 2.83 | 1.39 |
| C2 | 0.34 | 1.89 | 2.32 |
| C3 | -0.52 | 0.73 | 2.76 |
| C4 | 0.08 | -0.59 | 3.12 |
| C5 | -0.75 | -0.47 | 1.85 |
| C6 | -0.08 | -0.56 | 0.54 |
| C7 | -0.67 | -1.05 | -0.56 |
| C8 | -0.06 | -1.15 | -1.88 |
| C9 | -0.85 | -1.46 | -2.99 |
| C10 | -0.27 | -1.55 | -4.25 |
| N11 | 1.03 | -1.36 | -4.48 |
| C12 | 1.79 | -1.08 | -3.41 |
| C13 | 1.31 | -0.97 | -2.12 |
| H14 | -1.30 | 3.22 | 1.87 |
| H15 | 0.21 | 3.68 | 1.10 |
| H16 | -0.71 | 2.31 | 0.48 |
| H17 | 1.24 | 1.52 | 1.84 |
| H18 | 0.67 | 2.43 | 3.21 |
| H19 | -1.40 | 1.02 | 3.32 |
| H20 | -0.34 | -1.16 | 3.93 |
| H21 | 1.15 | -0.70 | 2.99 |
| H22 | -1.74 | -0.90 | 1.88 |
| H23 | 0.94 | -0.20 | 0.48 |
| H24 | -1.71 | -1.38 | -0.49 |
| H25 | -1.91 | -1.62 | -2.87 |
| H26 | -0.88 | -1.78 | -5.11 |
| H27 | 2.85 | -0.93 | -3.61 |
| H28 | 1.99 | -0.75 | -1.31 |